Isomers, calculated (gas phase, 298.15 K):

C7H10O3S (±0.2 kcal/mol)

isomer	enthalpy above the lowest of these (kcal/mol)
C=C/C(O)=C/C(=O)C[S@@](C)=O	0.0
C=C/C(O)=C\C(=O)C[S@@](C)=O	9.4

C11H11F3N2O5S2 (±0.3 kcal/mol)

isomer	enthalpy above the lowest of these (kcal/mol)
CO[C@@]1(C#COC(F)(F)F)SCC[C@H]1S(=O)(=O)Nc1ccno1	0.0
CO[C@@]1(C#COC(F)(F)F)SCC[C@@H]1S(=O)(=O)Nc1ccno1	2.4

C11H14N4OS (±0.7 kcal/mol)

isomer	enthalpy above the lowest of these (kcal/mol)
O=C(N1CCCCC1)N1CSc2nccnc21	0.0
CSc1ccccc1N(C)c1c[nH]c(NO)n1	49.8

C6H9NO2 (±0.4 kcal/mol)

isomer	enthalpy above the lowest of these (kcal/mol)
CCc1nc(CO)co1	0.0
CC(C)c1cc(O)on1	19.0
CCc1cc(OC)no1	29.6

C6H9F3O (±0.2 kcal/mol)

isomer	enthalpy above the lowest of these (kcal/mol)
C[C@@H]1[C@@H](C(F)F)OC[C@@H]1F	0.0
C[C@@H]1[C@@H](F)CO[C@H]1C(F)F	0.6
C[C@H]1[C@@H](C(F)F)OC[C@@H]1F	1.5
C[C@@H]1[C@H](F)CO[C@@H]1C(F)F	2.2

C14H15F3N2OS (±0.9 kcal/mol)

isomer	enthalpy above the lowest of these (kcal/mol)
CS[C@@H](C)c1ccc(NO)c2c(C(F)(F)F)ccc(N)c12	0.0
OCc1cnnc2c1[C@@](F)(/C=C(/C(F)F)C1CC1)CCS2	30.9

C10H18O (±0.2 kcal/mol)

isomer	enthalpy above the lowest of these (kcal/mol)
CC[C@@H]1CCC[C@H](C(C)=O)C1	0.0
CC[C@@H]1CCC[C@@H](C(C)=O)C1	0.6

C13H16 (±0.6 kcal/mol)

isomer	enthalpy above the lowest of these (kcal/mol)
c1c2c(cc3c1CCC3)CCCC2	0.0
C=CC[C@@H](C(=C)C)c1ccccc1	36.1
C/C=C/c1cccc(C2CCC2)c1	37.7
C=C(C)c1ccc(C2CCC2)cc1	38.1